**Calculated geometry (gas phase, Å, at the energy minimum)**

CC(C)(C)[C@@]1([C@@H](O)c2ccccc2)CNCC[C@H](O)C1, C17H27NO2

Rotational constants (GHz): 0.457, 0.300, 0.239

47
C17H27NO2
C -1.14 0.29 -3.09
C 0.90 -3.72 1.58
C -0.78 2.42 -1.93
H -2.10 -0.56 0.45
H -1.79 0.82 -3.78
C -2.74 1.04 -1.35
H 3.80 0.23 0.58
C -0.17 -2.46 3.33
H 2.04 1.04 2.12
C -0.77 -1.65 2.37
H 1.11 2.61 -0.30
H -1.44 -0.86 2.68
H 0.27 2.46 -2.23
C 0.95 -0.22 -1.16
H -1.36 2.85 -2.74
H -0.92 3.04 -1.05
H 2.94 2.36 1.39
N 2.06 -0.51 -0.26
H 1.55 -4.53 1.27
C -0.40 0.25 -0.57
C 0.30 -2.90 0.63
C -1.25 0.97 -1.71
C -0.23 1.19 0.64
H -0.14 0.59 1.55
H -2.90 1.50 -0.37
H 0.49 -3.08 -0.42
H 1.14 -4.13 3.68
H -0.37 -2.29 4.38
C -0.52 -1.84 1.01
H -0.13 0.34 -3.49
H 3.14 1.18 -0.73
H -1.45 -0.75 -3.06
C 0.68 -3.49 2.94
C 2.87 0.62 0.16
H -3.25 1.66 -2.08
H 1.23 3.78 1.76
H -1.14 1.77 0.76
H 0.76 -1.10 -1.77
C 2.23 1.56 1.18
O -1.60 -1.80 -1.12
C -1.21 -0.98 -0.03
H 1.32 0.55 -1.85
H -3.20 0.06 -1.36
H 1.78 -1.08 0.52
C 0.93 2.17 0.68
H -1.98 -2.60 -0.76
O 0.49 3.20 1.57

CC(C)(C)[C@@]1([C@H](O)c2ccccc2)CNCC[C@@H](O)C1, C17H27NO2

Rotational constants (GHz): 0.587, 0.267, 0.223

47
C17H27NO2
C 0.10 1.81 -1.24
H 2.14 5.09 -1.71
H 2.41 -1.36 -1.31
C -1.02 -3.01 0.05
H 1.80 -3.43 -1.94
C 0.52 1.36 1.89
C -0.17 -3.44 -1.13
H -0.63 -0.05 3.67
H -1.96 -3.57 -0.02
H -0.24 5.19 -1.03
H 1.74 -3.42 -0.17
H -1.53 -1.24 2.75
O -0.66 -0.22 -2.26
C -0.60 0.37 1.56
H 0.25 -1.27 2.76
C -1.44 -1.54 0.06
H 1.88 0.83 -1.93
C 1.28 -3.01 -1.07
C 1.57 4.18 -1.59
H 3.18 2.89 -2.18
H 0.72 2.07 1.09
H 1.45 0.85 2.14
N 1.43 -1.56 -1.13
H -2.12 1.47 2.62
H -0.86 -3.19 1.99
C 0.24 4.23 -1.20
H 1.70 0.01 0.19
C 2.16 2.94 -1.84
H 0.16 -0.74 -2.19
H 0.23 1.94 2.77
H -0.64 -3.07 -2.04
H 1.27 -1.51 0.98
C 1.42 1.77 -1.68
H -2.00 -1.40 -0.86
H -2.77 0.52 1.29
H -1.53 3.12 -0.76
C -0.40 -0.38 0.18
H -2.18 -1.43 0.86
C -0.71 0.54 -1.06
H -1.76 0.85 -0.96
C -0.49 3.06 -1.04
H -1.90 2.02 0.97
H -0.19 -4.53 -1.17
C -0.63 -0.62 2.74
C -1.93 1.13 1.60
C 1.06 -0.86 0.12
O -0.33 -3.42 1.23

CC(C)(C)[C@@]1([C@H](O)c2ccccc2)CNCC[C@H](O)C1, C17H27NO2

Rotational constants (GHz): 0.593, 0.252, 0.215

47
C17H27NO2
C 3.55 1.74 1.25
C 0.47 -1.26 0.25
H -1.39 2.49 0.70
C -1.63 -2.06 -1.63
H 0.28 1.16 2.19
H 1.40 -0.31 -1.82
C 1.43 1.72 0.08
H -1.89 -2.55 -0.70
C 0.71 -3.09 -1.36
C -1.35 0.32 0.97
H -3.15 -0.83 0.44
H -0.11 -2.22 -3.15
H -2.82 1.82 1.45
H 1.91 4.66 1.72
H -2.03 -1.70 1.49
H -0.94 -0.19 -2.35
H -1.24 0.92 3.04
C -0.44 -0.12 -0.24
H -0.12 -2.03 0.75
H 1.14 -0.85 1.00
H 4.00 3.50 2.39
C 2.64 1.11 0.41
C 2.12 3.66 1.38
C -0.46 -2.80 -2.28
C 1.20 3.02 0.54
O 1.11 0.60 -2.01
H 2.19 -2.13 -0.38
H -0.84 -3.75 -2.65
H -0.23 -0.46 2.68
O -2.79 -2.20 -2.45
C 0.43 1.04 -0.84
H -0.27 1.81 -1.18
H -2.64 -1.70 -3.25
H -3.01 -0.40 2.14
C -1.36 -0.57 -1.42
H 0.31 3.54 0.24
H 4.48 1.24 1.50
N 1.30 -1.87 -0.80
C -2.07 1.65 0.68
C -0.57 0.49 2.29
C 3.29 3.01 1.75
H 1.49 -3.60 -1.93
C -2.44 -0.72 1.26
H 2.88 0.15 -0.01
H -2.58 1.64 -0.28
H 0.38 -3.76 -0.56
H -2.33 -0.10 -1.30